Calculated bond dissociation enthalpy by substituent (gas phase, 298.15 K, machine-learned potential, ±2 kJ/mol)

substituent: molecule, product, bond dissociation enthalpy (kJ/mol)
- isopropyl: CC(C)c1ccccc1CO, CC(C)c1c[c]ccc1CO + [H], 470
- cyclopropyl: OCc1ccccc1C1CC1, OCc1cc[c]cc1C1CC1 + [H], 471
- benzyl: OCc1ccccc1Cc1ccccc1, OCc1cc[c]cc1Cc1ccccc1 + [H], 472
- fluoro: OCc1ccccc1F, OCc1cc[c]cc1F + [H], 472
- acetyl: CC(=O)c1ccccc1CO, CC(=O)c1c[c]ccc1CO + [H], 473
- acetoxy: CC(=O)Oc1ccccc1CO, CC(=O)Oc1c[c]ccc1CO + [H], 473
- methylsulfonyl: CS(=O)(=O)c1ccccc1CO, CS(=O)(=O)c1c[c]ccc1CO + [H], 475
- trifluoromethyl: OCc1ccccc1C(F)(F)F, OCc1cc[c]cc1C(F)(F)F + [H], 475

- benzyl: CC(C)CNC(=O)NCCc1ccccc1, CC(C)C[N]C(=O)NCCc1ccccc1 + [H], 427
- methoxycarbonyl: COC(=O)CNC(=O)NCC(C)C, COC(=O)CNC(=O)[N]CC(C)C + [H], 428
- acetyl: CC(=O)CNC(=O)NCC(C)C, CC(=O)CNC(=O)[N]CC(C)C + [H], 429
- methylthio: CSCNC(=O)NCC(C)C, CSCNC(=O)[N]CC(C)C + [H], 429
- chloro: CC(C)CNC(=O)NCCl, CC(C)C[N]C(=O)NCCl + [H], 434
- acetoxy: CC(=O)OCNC(=O)NCC(C)C, CC(=O)OCNC(=O)[N]CC(C)C + [H], 434
- bromo: CC(C)CNC(=O)NCBr, CC(C)C[N]C(=O)NCBr + [H], 435
- nitro: CC(C)CNC(=O)NC[N+](=O)[O-], CC(C)C[N]C(=O)NC[N+](=O)[O-] + [H], 435

- H: C=C=CCc1ccccc1, C=C=C[CH]c1ccccc1 + [H], 332
- isopropenyl: C=C(C)C=C=CCc1ccccc1, C=C(C)C=C=C[CH]c1ccccc1 + [H], 333
- fluoromethyl: FCC=C=CCc1ccccc1, FCC=C=C[CH]c1ccccc1 + [H], 333
- difluoromethyl: FC(F)C=C=CCc1ccccc1, FC(F)C=C=C[CH]c1ccccc1 + [H], 333
- nitro: O=[N+]([O-])C=C=CCc1ccccc1, O=[N+]([O-])C=C=C[CH]c1ccccc1 + [H], 341
- cyano: N#CC=C=CCc1ccccc1, N#CC=C=C[CH]c1ccccc1 + [H], 342